# Isomers (computed, gas phase, 298.15 K)

## C10H14Cl2N3O5P (±0.3 kcal/mol)

isomer,enthalpy above the lowest of these (kcal/mol)
C[P@@](CC(=O)O)[C@H](Cl)C(=O)c1nc(N[C@H](Cl)CCO)no1,8.0
C[P@@](CC(=O)O)[C@@H](Cl)C(=O)c1nc(N[C@H](Cl)CCO)no1,7.4
C[P@@](CC(=O)O)[C@@H](Cl)C(=O)c1nc(N[C@@H](Cl)CCO)no1,0.0
C[P@@](CC(=O)O)[C@H](Cl)C(=O)c1nc(N[C@@H](Cl)CCO)no1,0.6

## C8H8N6O2S (±0.7 kcal/mol)

isomer,enthalpy above the lowest of these (kcal/mol)
O=C(Nc1csnn1)c1ncnc(CCO)n1,0.0
NS(=O)(=O)[C@@H](c1cnccn1)c1cnncn1,27.9
C=CN(C)c1nnoc1C(=O)Nc1ncns1,38.7
NS(=O)(=O)c1nnccc1/C=C/c1nnc[nH]1,37.7

## C7H6O (±0.4 kcal/mol)

isomer,enthalpy above the lowest of these (kcal/mol)
C#CC1=C[C@@H]1[C@@H]1CO1,53.8
C#CC/C=C/C=C=O,0.0

## C14H19BN3O3P (±0.3 kcal/mol)

isomer,enthalpy above the lowest of these (kcal/mol)
C[P@@](COc1ncc[nH]1)[C@H]1c2cnccc2CC[C@H]1B(O)O,1.6
C[P@@](COc1ncc[nH]1)[C@H]1c2cnccc2CC[C@@H]1B(O)O,2.5
C[P@@](COc1ncc[nH]1)[C@@H]1c2cnccc2CC[C@H]1B(O)O,0.4
C[P@@](COc1ncc[nH]1)[C@@H]1c2cnccc2CC[C@@H]1B(O)O,0.0